## Bond lengths and angles, computed (gas phase, atoms numbered as in the SMILES, hydrogens last)

### COC(=O)C=C=CC(C)=O

| bond | length (Å) |
| --- | --- |
| C1-O2 | 1.433 |
| O2-C3 | 1.339 |
| C3=O4 | 1.205 |
| C3-C5 | 1.481 |
| C5=C6 | 1.310 |
| C6=C7 | 1.308 |
| C7-C8 | 1.490 |
| C8-C9 | 1.503 |
| C8=O10 | 1.212 |
| C1-H11 | 1.087 |
| C1-H12 | 1.083 |
| C1-H13 | 1.087 |
| C5-H14 | 1.081 |
| C7-H15 | 1.082 |
| C9-H16 | 1.085 |
| C9-H17 | 1.090 |
| C9-H18 | 1.090 |

| angle | value (degrees) |
| --- | --- |
| C1-O2-C3 | 114.2 |
| O2-C3-O4 | 124.3 |
| O2-C3-C5 | 112.6 |
| O4-C3-C5 | 123.2 |
| C3-C5-C6 | 123.2 |
| C5-C6-C7 | 178.7 |
| C6-C7-C8 | 122.8 |
| C7-C8-C9 | 118.0 |
| C7-C8-O10 | 119.3 |
| C9-C8-O10 | 122.7 |

### C/C=C/[C@@H]1C[C@@H]1C(C)(C)C

| bond | length (Å) |
| --- | --- |
| C1-C2 | 1.495 |
| C2=C3 | 1.335 |
| C3-C4 | 1.476 |
| C4-C5 | 1.513 |
| C5-C6 | 1.498 |
| C6-C7 | 1.522 |
| C7-C8 | 1.527 |
| C7-C9 | 1.529 |
| C7-C10 | 1.530 |
| C6-C4 | 1.518 |
| C1-H11 | 1.089 |
| C1-H12 | 1.091 |
| C1-H13 | 1.091 |
| C2-H14 | 1.086 |
| C3-H15 | 1.084 |
| C4-H16 | 1.083 |
| C5-H17 | 1.080 |
| C5-H18 | 1.081 |
| C6-H19 | 1.085 |
| C8-H20 | 1.090 |
| C8-H21 | 1.091 |
| C8-H22 | 1.087 |
| C9-H23 | 1.091 |
| C9-H24 | 1.091 |
| C9-H25 | 1.090 |
| C10-H26 | 1.091 |
| C10-H27 | 1.091 |
| C10-H28 | 1.091 |

| angle | value (degrees) |
| --- | --- |
| C1-C2-C3 | 124.3 |
| C2-C3-C4 | 123.8 |
| C3-C4-C5 | 120.1 |
| C3-C4-C6 | 124.9 |
| C5-C4-C6 | 59.2 |
| C4-C5-C6 | 60.6 |
| C5-C6-C7 | 125.6 |
| C5-C6-C4 | 60.2 |
| C7-C6-C4 | 127.7 |
| C6-C7-C8 | 115.0 |
| C6-C7-C9 | 108.1 |
| C6-C7-C10 | 107.1 |
| C8-C7-C9 | 108.9 |
| C8-C7-C10 | 108.2 |